**Conformers, calculated (isolated molecules, atoms numbered as in the SMILES, hydrogens last, ±0.1 kcal/mol)**

CC(C)(C)c1ccc(C2CCC2)[nH]1

conformer: shape, ΔE (kcal/mol)
1: C1-C2-C5-C6 0°; C7-C8-C9-C10 127°, 0.00
2: C1-C2-C5-C6 0°; C7-C8-C9-C10 -103°, 0.27
3: C1-C2-C5-C6 0°; C7-C8-C9-C10 -52°, 0.61
4: C1-C2-C5-C6 68°; C7-C8-C9-C10 128°, 0.90
5: C1-C2-C5-C6 169°; C7-C8-C9-C10 120°, 1.90

CP(C)C[Si](C)(C)c1cnon1

1: C1-P2-C4-Si5 -89°; P2-C4-Si5-C6 49°; C4-Si5-C8-C9 56°, 0.00
2: C1-P2-C4-Si5 -171°; P2-C4-Si5-C6 -174°; C4-Si5-C8-C9 -46°, 0.01
3: C1-P2-C4-Si5 -171°; P2-C4-Si5-C6 -56°; C4-Si5-C8-C9 -162°, 0.88
4: C1-P2-C4-Si5 -172°; P2-C4-Si5-C6 67°; C4-Si5-C8-C9 -55°, 0.92
5: C1-P2-C4-Si5 -170°; P2-C4-Si5-C6 67°; C4-Si5-C8-C9 127°, 1.01

Nc1nc(=O)[nH]cc1CF

1: H11-N1-C2-N3 -9°; C7-C8-C9-F10 120°, 0.00
2: H11-N1-C2-N3 11°; C7-C8-C9-F10 -1°, 3.19

COC(=O)CC(=O)[C@@H](O)C(F)F

1: C1-O2-C3-O4 0°; O2-C3-C5-C6 173°; C3-C5-C6-O7 126°; C5-C6-C8-O9 -175°; C6-C8-O9-H19 0°; hydrogen bond O9-H···O7 1.98 Å, 0.00
2: C1-O2-C3-O4 0°; O2-C3-C5-C6 -177°; C3-C5-C6-O7 -93°; C5-C6-C8-O9 -177°; C6-C8-O9-H19 -2°; hydrogen bond O9-H···O7 1.97 Å, 1.07
3: C1-O2-C3-O4 0°; O2-C3-C5-C6 -120°; C3-C5-C6-O7 104°; C5-C6-C8-O9 5°; C6-C8-O9-H19 57°; hydrogen bond O9-H···O4 1.89 Å, 1.21
4: C1-O2-C3-O4 3°; O2-C3-C5-C6 76°; C3-C5-C6-O7 15°; C5-C6-C8-O9 -177°; C6-C8-O9-H19 0°; hydrogen bond O9-H···O7 1.98 Å, 1.44
5: C1-O2-C3-O4 -1°; O2-C3-C5-C6 138°; C3-C5-C6-O7 -105°; C5-C6-C8-O9 -6°; C6-C8-O9-H19 -60°; hydrogen bond O9-H···O4 1.92 Å, 1.56

ONc1cccc2c1C[C@@](OCBr)(C(F)(F)F)CC2

1: H20-O1-N2-C3 122°; O1-N2-C3-C4 -12°; C9-C10-O11-C12 45°; C10-O11-C12-Br13 -91°; C9-C10-C14-F15 -55°, 0.00
2: H20-O1-N2-C3 -120°; O1-N2-C3-C4 15°; C9-C10-O11-C12 41°; C10-O11-C12-Br13 -93°; C9-C10-C14-F15 63°, 0.21
3: H20-O1-N2-C3 121°; O1-N2-C3-C4 -20°; C9-C10-O11-C12 161°; C10-O11-C12-Br13 77°; C9-C10-C14-F15 176°, 2.62
4: H20-O1-N2-C3 -122°; O1-N2-C3-C4 18°; C9-C10-O11-C12 -172°; C10-O11-C12-Br13 -108°; C9-C10-C14-F15 180°, 2.90

CSSCCC(=O)O

1: C1-S2-S3-C4 -97°; S2-S3-C4-C5 63°; S3-C4-C5-C6 57°; C4-C5-C6-O7 -130°; C5-C6-O8-H16 -180°, 0.00
2: C1-S2-S3-C4 85°; S2-S3-C4-C5 67°; S3-C4-C5-C6 -179°; C4-C5-C6-O7 3°; C5-C6-O8-H16 -180°, 0.14
3: C1-S2-S3-C4 98°; S2-S3-C4-C5 -63°; S3-C4-C5-C6 -66°; C4-C5-C6-O7 -35°; C5-C6-O8-H16 178°, 0.29
4: C1-S2-S3-C4 96°; S2-S3-C4-C5 -64°; S3-C4-C5-C6 -176°; C4-C5-C6-O7 2°; C5-C6-O8-H16 -180°, 0.74
5: C1-S2-S3-C4 -87°; S2-S3-C4-C5 -67°; S3-C4-C5-C6 -60°; C4-C5-C6-O7 139°; C5-C6-O8-H16 -180°, 1.14